Reaction enthalpies from bond strengths (computed, gas phase, 298.15 K, bond dissociation enthalpies in kJ/mol, machine-learned potential, ±3 kJ/mol)

C=CCSC=Cc1ccc(C(F)(F)F)cc1 + bromine (BrBr) -> C=CC(Br)SC=Cc1ccc(C(F)(F)F)cc1 + hydrogen bromide (Br); broken C-H in C=CCSC=Cc1ccc(C(F)(F)F)cc1 346.6, Br-Br in bromine (BrBr) 192.5; formed C-Br in C=CC(Br)SC=Cc1ccc(C(F)(F)F)cc1 213.9, H-Br in hydrogen bromide (Br) 364.7; ΔH 539.1 - 578.6 = -39.5 kJ/mol